Bond strengths, computed (isolated molecules, 298.15 K, ±0.03 eV)

C=CC(CC(C=C)c1ccccc1)C(=O)O

bond,radicals formed,bond dissociation enthalpy (eV)
C-H,C=CC(CC(C=C)c1cc[c]cc1)C(=O)O + [H],4.897
C-H,C=CC(CC(C=C)c1c[c]ccc1)C(=O)O + [H],4.881
C-H,C=CC(CC(C=C)c1[c]cccc1)C(=O)O + [H],4.868
C-H,[CH]=CC(CC(C=C)c1ccccc1)C(=O)O + [H],4.836
C-H,[CH]=CC(CC(C=C)C(=O)O)c1ccccc1 + [H],4.808
C-H,C=[C]C(CC(C=C)c1ccccc1)C(=O)O + [H],4.746
O-H,C=CC(CC(C=C)c1ccccc1)C([O])=O + [H],4.737
C-O,C=CC([C]=O)CC(C=C)c1ccccc1 + [OH],4.718
C-H,C=[C]C(CC(C=C)C(=O)O)c1ccccc1 + [H],4.669
C-H,C=CC([CH]C(C=C)c1ccccc1)C(=O)O + [H],4.342
C-C,[CH]=C + C=CC(C[CH]C(=O)O)c1ccccc1,4.047
C-C,C=CC(C[CH]c1ccccc1)C(=O)O + [CH]=C,3.827
C-C,C=C[CH]CC(C=C)C(=O)O + [c]1ccccc1,3.814
C-H,C=C[C](CC(C=C)c1ccccc1)C(=O)O + [H],3.592
C-H,C=C[C](CC(C=C)C(=O)O)c1ccccc1 + [H],3.474
C-C,C=C[CH]CC(C=C)c1ccccc1 + O=[C]O,3.379
C-C,C=C[CH]C(=O)O + [CH2]C(C=C)c1ccccc1,3.107
C-C,[CH2]C(C=C)C(=O)O + C=C[CH]c1ccccc1,2.987

C=CC(CC(C=C)c1ccco1)C(=C)C

bond,radicals formed,bond dissociation enthalpy (eV)
C-H,C=CC(CC(C=C)c1[c]cco1)C(=C)C + [H],5.208
C-H,C=CC(CC(C=C)c1c[c]co1)C(=C)C + [H],5.189
C-H,C=CC(CC(C=C)c1cc[c]o1)C(=C)C + [H],5.180
C-H,[CH]=C(C)C(C=C)CC(C=C)c1ccco1 + [H],4.850
C-H,[CH]=CC(CC(C=C)c1ccco1)C(=C)C + [H],4.822
C-H,[CH]=CC(CC(C=C)C(=C)C)c1ccco1 + [H],4.811
C-H,C=[C]C(CC(C=C)C(=C)C)c1ccco1 + [H],4.722
C-H,C=[C]C(CC(C=C)c1ccco1)C(=C)C + [H],4.670
C-H,C=CC([CH]C(C=C)c1ccco1)C(=C)C + [H],4.332
C-C,C=[C]C(C=C)CC(C=C)c1ccco1 + [CH3],4.303
C-C,C=C[CH]CC(C=C)C(=C)C + [c]1ccco1,4.226
C-H,[CH2]C(=C)C(C=C)CC(C=C)c1ccco1 + [H],3.830
C-C,[CH]=C + C=CC(C[CH]C(=C)C)c1ccco1,3.767
C-C,C=CC(C[CH]c1ccco1)C(=C)C + [CH]=C,3.698
C-C,C=C[CH]CC(C=C)c1ccco1 + C=[C]C,3.646
C-H,C=C[C](CC(C=C)c1ccco1)C(=C)C + [H],3.545
C-H,C=C[C](CC(C=C)C(=C)C)c1ccco1 + [H],3.308
C-C,C=C[CH]C(=C)C + [CH2]C(C=C)c1ccco1,2.922
C-C,[CH2]C(C=C)C(=C)C + C=C[CH]c1ccco1,2.847

C=CC(CC)CC(C=C)C1CO1

bond,radicals formed,bond dissociation enthalpy (eV)
C-H,[CH]=CC(CC(C=C)CC)C1CO1 + [H],4.849
C-H,[CH]=CC(CC)CC(C=C)C1CO1 + [H],4.840
C-H,C=[C]C(CC(C=C)CC)C1CO1 + [H],4.687
C-H,C=[C]C(CC)CC(C=C)C1CO1 + [H],4.675
C-H,C=CC(CC)CC(C=C)C1[CH]O1 + [H],4.491
C-H,C=CC(CC)CC(C=C)[C]1CO1 + [H],4.450
C-H,[CH2]CC(C=C)CC(C=C)C1CO1 + [H],4.371
C-C,[CH]=C + C=CC(C[CH]CC)C1CO1,4.336
C-H,C=CC([CH]C(C=C)C1CO1)CC + [H],4.307
C-H,C=CC([CH]C)CC(C=C)C1CO1 + [H],4.298
C-C,C=CC(CC)C[CH]C1CO1 + [CH]=C,4.222
C-C,[CH2]C(C=C)CC(C=C)C1CO1 + [CH3],3.896
C-H,C=C[C](CC)CC(C=C)C1CO1 + [H],3.683
C-H,C=C[C](CC(C=C)CC)C1CO1 + [H],3.645
C-C,C=C[CH]CC(C=C)CC + [CH]1CO1,3.528
C-C,C=C[CH]CC + [CH2]C(C=C)C1CO1,3.293
C-C,C=C[CH]CC(C=C)C1CO1 + [CH2]C,3.218
C-C,[CH2]C(C=C)CC + C=C[CH]C1CO1,3.214

C=CC(CC)CC(C=C)c1ccc(N)cc1

bond,radicals formed,bond dissociation enthalpy (eV)
C-H,C=CC(CC)CC(C=C)c1c[c]c(N)cc1 + [H],4.894
C-H,C=CC(CC)CC(C=C)c1[c]cc(N)cc1 + [H],4.880
C-H,[CH]=CC(CC)CC(C=C)c1ccc(N)cc1 + [H],4.819
C-H,[CH]=CC(CC(C=C)CC)c1ccc(N)cc1 + [H],4.814
C-H,C=[C]C(CC(C=C)CC)c1ccc(N)cc1 + [H],4.675
C-H,C=[C]C(CC)CC(C=C)c1ccc(N)cc1 + [H],4.664
C-N,C=CC(CC)CC(C=C)c1cc[c]cc1 + [NH2],4.508
C-H,[CH2]CC(C=C)CC(C=C)c1ccc(N)cc1 + [H],4.416
C-C,[CH]=C + C=CC(C[CH]CC)c1ccc(N)cc1,4.353
C-H,C=CC([CH]C(C=C)c1ccc(N)cc1)CC + [H],4.333
C-H,C=CC([CH]C)CC(C=C)c1ccc(N)cc1 + [H],4.283
C-C,[CH2]C(C=C)CC(C=C)c1ccc(N)cc1 + [CH3],3.907
N-H,C=CC(CC)CC(C=C)c1ccc([NH])cc1 + [H],3.903
C-C,C=C[CH]CC(C=C)CC + Nc1cc[c]cc1,3.860
C-C,C=CC(CC)C[CH]c1ccc(N)cc1 + [CH]=C,3.799
C-H,C=C[C](CC)CC(C=C)c1ccc(N)cc1 + [H],3.636
C-H,C=C[C](CC(C=C)CC)c1ccc(N)cc1 + [H],3.485
C-C,C=C[CH]CC + [CH2]C(C=C)c1ccc(N)cc1,3.313
C-C,C=C[CH]CC(C=C)c1ccc(N)cc1 + [CH2]C,3.247
C-C,[CH2]C(C=C)CC + C=C[CH]c1ccc(N)cc1,2.927

C=CC(CCO)CC(C=C)C(=C)C

bond,radicals formed,bond dissociation enthalpy (eV)
C-H,[CH]=CC(CCO)CC(C=C)C(=C)C + [H],4.828
C-H,[CH]=C(C)C(C=C)CC(C=C)CCO + [H],4.823
C-H,[CH]=CC(CC(C=C)CCO)C(=C)C + [H],4.766
C-H,C=[C]C(CC(C=C)CCO)C(=C)C + [H],4.700
C-H,C=[C]C(CCO)CC(C=C)C(=C)C + [H],4.678
O-H,C=CC(CC[O])CC(C=C)C(=C)C + [H],4.525
C-C,C=[C]C(C=C)CC(C=C)CCO + [CH3],4.313
C-H,C=CC([CH]C(C=C)C(=C)C)CCO + [H],4.309
C-C,[CH]=C + C=CC(C[CH]CCO)C(=C)C,4.290
C-H,C=CC([CH]CO)CC(C=C)C(=C)C + [H],4.277
C-O,[CH2]CC(C=C)CC(C=C)C(=C)C + [OH],4.110
C-H,C=CC(C[CH]O)CC(C=C)C(=C)C + [H],4.104
C-H,[CH2]C(=C)C(C=C)CC(C=C)CCO + [H],3.871
C-C,[CH2]C(C=C)CC(C=C)C(=C)C + [CH2]O,3.761
C-C,C=CC(C[CH]C(=C)C)CCO + [CH]=C,3.720
C-H,C=C[C](CCO)CC(C=C)C(=C)C + [H],3.651
C-H,C=C[C](CC(C=C)CCO)C(=C)C + [H],3.632
C-C,C=C[CH]CC(C=C)CCO + C=[C]C,3.587
C-C,C=C[CH]CCO + [CH2]C(C=C)C(=C)C,3.259
C-C,C=C[CH]CC(C=C)C(=C)C + [CH2]CO,3.237
C-C,[CH2]C(C=C)CCO + C=C[CH]C(=C)C,2.831

C=CC(CCO)CC(C=C)C(N)=O

bond,radicals formed,bond dissociation enthalpy (eV)
N-H,C=CC(CCO)CC(C=C)C([NH])=O + [H],4.911
C-H,[CH]=CC(CCO)CC(C=C)C(N)=O + [H],4.843
C-H,[CH]=CC(CC(C=C)CCO)C(N)=O + [H],4.837
C-H,C=[C]C(CC(C=C)CCO)C(N)=O + [H],4.687
C-H,C=[C]C(CCO)CC(C=C)C(N)=O + [H],4.670
O-H,C=CC(CC[O])CC(C=C)C(N)=O + [H],4.574
C-N,C=CC([C]=O)CC(C=C)CCO + [NH2],4.311
C-C,[CH]=C + C=CC(C[CH]CCO)C(N)=O,4.279
C-H,C=CC([CH]C(C=C)C(N)=O)CCO + [H],4.256
C-H,C=CC([CH]CO)CC(C=C)C(N)=O + [H],4.255
C-O,[CH2]CC(C=C)CC(C=C)C(N)=O + [OH],4.093
C-C,C=CC(C[CH]C(N)=O)CCO + [CH]=C,4.021
C-H,C=CC(C[CH]O)CC(C=C)C(N)=O + [H],3.979
C-C,[CH2]C(C=C)CC(C=C)C(N)=O + [CH2]O,3.785
C-H,C=C[C](CC(C=C)CCO)C(N)=O + [H],3.618
C-H,C=C[C](CCO)CC(C=C)C(N)=O + [H],3.599
C-C,C=C[CH]CCO + [CH2]C(C=C)C(N)=O,3.314
C-C,C=C[CH]CC(C=C)C(N)=O + [CH2]CO,3.282
C-C,C=C[CH]CC(C=C)CCO + N[C]=O,3.187
C-C,[CH2]C(C=C)CCO + C=C[CH]C(N)=O,3.157